Enthalpies of isomers, calculated (gas phase, 298.15 K):

C7H10O2 (±0.4 kcal/mol)

isomer	ΔH relative to the lowest isomer listed (kcal/mol)
O=CCC(=O)CC1CC1	0.0
C=C[C@@H](C)O/C=C/C=O	6.6
CC(=O)CC#CCCO	10.5
CC(=O)[C@@H]1C[C@H]1[C@H]1CO1	14.7

C7H10O4 (±0.2 kcal/mol)

isomer	ΔH relative to the lowest isomer listed (kcal/mol)
CO/C=C/C(=O)CCC(=O)O	0.0
CO/C=C\C(=O)CCC(=O)O	3.2

C16H26N4OS (±0.9 kcal/mol)

isomer	ΔH relative to the lowest isomer listed (kcal/mol)
C[C@@H]1C[C@@H](C)[C@@H](CSc2ncnc3c2[C@H](N)CN3)C[C@H]1CO	0.0
O[C@@H](Cc1ncncn1)S[C@@]12CCCCC[C@@H]1CCCCN2	15.3
C=C[C@@H]1C[C@@H]2NCCC[C@H]2C[C@H]1CSc1noc(N(C)C)n1	43.5
c1cnc(OCCC[C@@H]2NCCC[C@H]3CCCCS[C@@H]32)nn1	50.3
C[C@@H](C/C=C(\NCc1nnno1)C1CCC1)[C@H]1CCCCS1	84.6

C3H4BrNO (±0.16 kcal/mol)

isomer	ΔH relative to the lowest isomer listed (kcal/mol)
O=CC/N=C\Br	0.0
O=CC/N=C/Br	3.5